Calculated positions (Å), relaxed molecules. Atoms in the order of the SMILES, hydrogens last

N#C[C@@H]1CC[C@@H]1O:

Triple bond: N1#C2

Angles: N1–C2–C3 175°, C2–C3–C4 112°, C2–C3–C6 110°, C4–C3–C6 87°, C3–C4–C5 89°, C4–C5–C6 88°, C3–C6–C5 89°, C3–C6–O7 120°, C5–C6–O7 121°

14
N#C[C@@H]1CC[C@@H]1O
N 1.272 0.497 -2.463
C 0.478 0.617 -1.630
C -0.495 0.659 -0.548
C 0.153 1.069 0.803
C 0.444 -0.422 1.080
C -0.662 -0.770 0.068
O -0.562 -1.893 -0.744
H -1.393 1.176 -0.874
H -0.606 1.470 1.471
H 0.994 1.751 0.752
H 0.340 -0.795 2.094
H 1.419 -0.704 0.684
H -1.632 -0.823 0.558
H 0.251 -1.834 -1.255

ClC/C=C/C=C/C=C/Br:

Double bonds: C3=C4, C5=C6, C7=C8

Angles: Cl1–C2–C3 111°, C2–C3–C4 123°, C3–C4–C5 124°, C4–C5–C6 123°, C5–C6–C7 123°, C6–C7–C8 122°, C7–C8–Br9 123°

C3=C4 E: C2 and C5 on opposite sides
C5=C6 E: C4 and C7 on opposite sides
C7=C8 E: C6 and Br9 on opposite sides

17
ClC/C=C/C=C/C=C/Br
Cl 1.246 -2.982 -3.391
C 0.647 -3.034 -1.696
C 0.972 -1.771 -0.985
C 0.034 -0.938 -0.514
C 0.333 0.287 0.195
C -0.614 1.111 0.682
C -0.310 2.336 1.389
C -1.267 3.137 1.870
Br -0.886 4.729 2.788
H 1.132 -3.895 -1.244
H -0.424 -3.201 -1.746
H 2.022 -1.535 -0.860
H -1.015 -1.180 -0.660
H 1.379 0.540 0.331
H -1.660 0.859 0.546
H 0.731 2.602 1.524
H -2.323 2.935 1.771